# Isomers, computed (isolated molecules, 298.15 K)

## C15H21FN4O2 (±0.014 eV)

isomer: ΔH relative to the lowest isomer listed (eV)
C[C@@H]1N[C@H]2CCC[C@@H](C(=O)Nc3cnc(OCF)nc3)C[C@@H]12: 0.000
C[C@@H]1N[C@@H]2CCC[C@@H](C(=O)Nc3cnc(OCF)nc3)C[C@H]12: 0.041
C[C@@H]1N[C@@H]2CCC[C@H](C(=O)Nc3cnc(OCF)nc3)C[C@@H]12: 0.050
C[C@@H]1N[C@@H]2CCC[C@@H](C(=O)Nc3cnc(OCF)nc3)C[C@@H]12: 0.061

## C10H15F3O2 (±0.011 eV)

FC(F)(F)O[C@@]12CCCC[C@H]1CCOC2: 0.000
FC(F)(F)O[C@@]12CCCC[C@@H]1CCOC2: 0.242

## C7H9ClO (±0.008 eV)

C=C/C=C/[C@@H](C=O)CCl: 0.000
C=C/C=C\[C@@H](C=O)CCl: 0.054

## C9H14F3NO2 (±0.011 eV)

CC(=O)[C@@H]1CCCCN[C@H]1OC(F)(F)F: 0.000
CC(=O)[C@@H]1CCCCN[C@@H]1OC(F)(F)F: 0.156

## C10H11FO2 (±0.01 eV)

O[C@@H](Cc1ccc(F)cc1)[C@H]1CO1: 0.000
O[C@@H](Cc1ccc(F)cc1)[C@@H]1CO1: 0.020

## C17H30N2O3 (±0.014 eV)

COC(=O)[C@@H]1N[C@@H](C(C)C)[C@@H](/N=C/C2CCCCC2)[C@H]1OC: 0.000
COC(=O)[C@@H]1N[C@@H](C(C)C)[C@@H](/N=C/C2CCCCC2)[C@@H]1OC: 0.026
COC(=O)[C@@H]1N[C@@H](C(C)C)[C@@H](/N=C\C2CCCCC2)[C@@H]1OC: 0.039
COC(=O)[C@@H]1N[C@@H](C(C)C)[C@@H](/N=C\C2CCCCC2)[C@H]1OC: 0.089

## C11H11NO3 (±0.011 eV)

O=C(/C=C\C[N+](=O)[O-])Cc1ccccc1: 0.000
O=C(/C=C/C[N+](=O)[O-])Cc1ccccc1: 0.008

## C13H10ClNO (±0.03 eV)

NC(=O)c1cccc(-c2ccc(Cl)cc2)c1: 0.000
NC(=O)c1ccc(-c2ccc(Cl)cc2)cc1: 0.003
CC(=O)c1cccnc1-c1ccc(Cl)cc1: 0.869
C#Cc1cc(Cl)oc1CCc1cccnc1: 3.276
Cl[C@@H](NC#Cc1ccccc1)c1ccoc1: 3.456